# Conformers, calculated (gas phase, atoms numbered as in the SMILES, hydrogens last, ±0.1 kcal/mol)

## O/N=C\[C@H]1Cc2c(/N=N/c3ncn[nH]3)cccc21

{"conformer": "1", "shape": "H19-O1-N2-C3 -178°; N2-C3-C4-C5 -176°; C6-C7-N8-N9 1°; N8-N9-C10-N11 -180°", "delta_e_kcal_per_mol": 0.00}
{"conformer": "2", "shape": "H19-O1-N2-C3 179°; N2-C3-C4-C5 70°; C6-C7-N8-N9 180°; N8-N9-C10-N11 -180°", "delta_e_kcal_per_mol": 1.43}
{"conformer": "3", "shape": "H19-O1-N2-C3 179°; N2-C3-C4-C5 73°; C6-C7-N8-N9 0°; N8-N9-C10-N11 1°", "delta_e_kcal_per_mol": 2.55}

## O/N=C/[C@H]1N[C@H]2C[C@H](C(F)F)OC[C@@H]2O1

{"conformer": "1", "shape": "H16-O1-N2-C3 -179°; N2-C3-C4-N5 -6°; C7-C8-C9-F10 62°; N5 on C6 equatorial; C9 on C8 axial; O15 on C14 equatorial", "delta_e_kcal_per_mol": 0.00}
{"conformer": "2", "shape": "H16-O1-N2-C3 -179°; N2-C3-C4-N5 120°; C7-C8-C9-F10 62°; N5 on C6 equatorial; C9 on C8 axial; O15 on C14 equatorial", "delta_e_kcal_per_mol": 0.62}
{"conformer": "3", "shape": "H16-O1-N2-C3 -180°; N2-C3-C4-N5 120°; C7-C8-C9-F10 61°; N5 on C6 equatorial; C9 on C8 axial; O15 on C14 equatorial", "delta_e_kcal_per_mol": 0.83}
{"conformer": "4", "shape": "H16-O1-N2-C3 -179°; N2-C3-C4-N5 -6°; C7-C8-C9-F10 -65°; N5 on C6 equatorial; C9 on C8 axial; O15 on C14 equatorial", "delta_e_kcal_per_mol": 1.61}
{"conformer": "5", "shape": "H16-O1-N2-C3 -179°; N2-C3-C4-N5 121°; C7-C8-C9-F10 171°; N5 on C6 equatorial; C9 on C8 axial; O15 on C14 equatorial", "delta_e_kcal_per_mol": 1.87}

## O/N=C/[C@H]1N[C@@H]2C[C@@H](C(F)F)OC[C@H]2O1

{"conformer": "1", "shape": "H16-O1-N2-C3 180°; N2-C3-C4-N5 127°; C7-C8-C9-F10 -170°", "delta_e_kcal_per_mol": 0.00}
{"conformer": "2", "shape": "H16-O1-N2-C3 -180°; N2-C3-C4-N5 128°; C7-C8-C9-F10 56°", "delta_e_kcal_per_mol": 0.04}
{"conformer": "3", "shape": "H16-O1-N2-C3 -180°; N2-C3-C4-N5 10°; C7-C8-C9-F10 -170°; hydrogen bond N5-H···N2 2.23 Å", "delta_e_kcal_per_mol": 0.78}
{"conformer": "4", "shape": "H16-O1-N2-C3 180°; N2-C3-C4-N5 11°; C7-C8-C9-F10 -62°", "delta_e_kcal_per_mol": 0.87}
{"conformer": "5", "shape": "H16-O1-N2-C3 -179°; N2-C3-C4-N5 115°; C7-C8-C9-F10 56°", "delta_e_kcal_per_mol": 1.24}

## O/N=C/[C@H]1NCC[C@]2(OC(F)(F)F)C[C@H](O)CC[C@@H]12

{"conformer": "1", "shape": "H20-O1-N2-C3 180°; N2-C3-C4-N5 119°; C7-C8-O9-C10 -55°; C8-O9-C10-F11 -49°; C14-C15-O16-H31 178°; C3 on C4 axial; O9 on C8 axial; C14 on C8 equatorial; C18 on C19 equatorial; C7 on C8 equatorial; O9 on C8 axial; O16 on C15 equatorial; C4 on C19 equatorial", "delta_e_kcal_per_mol": 0.00}
{"conformer": "2", "shape": "H20-O1-N2-C3 178°; N2-C3-C4-N5 16°; C7-C8-O9-C10 -52°; C8-O9-C10-F11 76°; C14-C15-O16-H31 176°; C3 on C4 axial; O9 on C8 axial; C14 on C8 equatorial; C18 on C19 equatorial; C7 on C8 equatorial; O9 on C8 axial; O16 on C15 equatorial; C4 on C19 equatorial", "delta_e_kcal_per_mol": 0.31}
{"conformer": "3", "shape": "H20-O1-N2-C3 179°; N2-C3-C4-N5 120°; C7-C8-O9-C10 -41°; C8-O9-C10-F11 -43°; C14-C15-O16-H31 177°", "delta_e_kcal_per_mol": 5.29}
{"conformer": "4", "shape": "H20-O1-N2-C3 179°; N2-C3-C4-N5 121°; C7-C8-O9-C10 -42°; C8-O9-C10-F11 -161°; C14-C15-O16-H31 66°", "delta_e_kcal_per_mol": 5.33}
{"conformer": "5", "shape": "H20-O1-N2-C3 179°; N2-C3-C4-N5 119°; C7-C8-O9-C10 -42°; C8-O9-C10-F11 81°; C14-C15-O16-H31 -66°", "delta_e_kcal_per_mol": 5.93}

## O/N=C/[C@H]1NCC[C@H]2CCCCS[C@H]21

{"conformer": "1", "shape": "H15-O1-N2-C3 179°; N2-C3-C4-N5 125°; C3 on C4 equatorial; C9 on C8 equatorial; S13 on C14 axial", "delta_e_kcal_per_mol": 0.00}
{"conformer": "2", "shape": "H15-O1-N2-C3 177°; N2-C3-C4-N5 22°; C3 on C4 equatorial; C9 on C8 equatorial; S13 on C14 axial", "delta_e_kcal_per_mol": 0.66}
{"conformer": "3", "shape": "H15-O1-N2-C3 178°; N2-C3-C4-N5 136°; C3 on C4 equatorial; C9 on C8 equatorial; S13 on C14 axial", "delta_e_kcal_per_mol": 1.12}
{"conformer": "4", "shape": "H15-O1-N2-C3 180°; N2-C3-C4-N5 125°; C3 on C4 equatorial; C9 on C8 equatorial; S13 on C14 axial", "delta_e_kcal_per_mol": 1.96}

## O/N=C/[C@H]1NCC[C@H]2CCCCS[C@@H]21

{"conformer": "1", "shape": "H15-O1-N2-C3 -178°; N2-C3-C4-N5 104°; C3 on C4 equatorial; C9 on C8 equatorial; S13 on C14 equatorial", "delta_e_kcal_per_mol": 0.00}
{"conformer": "2", "shape": "H15-O1-N2-C3 178°; N2-C3-C4-N5 13°; C3 on C4 equatorial; C9 on C8 equatorial; S13 on C14 equatorial", "delta_e_kcal_per_mol": 1.09}
{"conformer": "3", "shape": "H15-O1-N2-C3 -178°; N2-C3-C4-N5 -33°; C3 on C4 equatorial; C9 on C8 equatorial; S13 on C14 equatorial", "delta_e_kcal_per_mol": 1.38}
{"conformer": "4", "shape": "H15-O1-N2-C3 177°; N2-C3-C4-N5 -102°; C3 on C4 equatorial; C9 on C8 equatorial; S13 on C14 equatorial", "delta_e_kcal_per_mol": 1.51}